**Calculated isomers (gas phase, 298.15 K)**

C7H10O5 (±0.9 kJ/mol):

{"isomer": "COC(=O)CO/C=C/CC(=O)O", "enthalpy_above_the_lowest_of_these_kj_per_mol": 0.0}
{"isomer": "COC(=O)CO/C=C\\CC(=O)O", "enthalpy_above_the_lowest_of_these_kj_per_mol": 0.0}

C14H26N2O4S (±1.3 kJ/mol):

{"isomer": "N[C@@H]1C[C@@H](/C=C\\[C@@H]2CCCOC2)C[C@@H]([C@H](O)S(N)(=O)=O)C1", "enthalpy_above_the_lowest_of_these_kj_per_mol": 17.3}
{"isomer": "N[C@@H]1C[C@@H](/C=C/[C@H]2CCCOC2)C[C@@H]([C@H](O)S(N)(=O)=O)C1", "enthalpy_above_the_lowest_of_these_kj_per_mol": 0.0}
{"isomer": "N[C@@H]1C[C@@H](/C=C/[C@@H]2CCCOC2)C[C@H]([C@H](O)S(N)(=O)=O)C1", "enthalpy_above_the_lowest_of_these_kj_per_mol": 8.4}

C9H10F3NO (±3 kJ/mol):

{"isomer": "CC(C)(OC(F)(F)F)c1cccnc1", "enthalpy_above_the_lowest_of_these_kj_per_mol": 33.4}
{"isomer": "Nc1ccc(CCOC(F)(F)F)cc1", "enthalpy_above_the_lowest_of_these_kj_per_mol": 12.3}
{"isomer": "C[C@@](N)(O)c1ccc(C(F)(F)F)cc1", "enthalpy_above_the_lowest_of_these_kj_per_mol": 0.0}

C16H21NO3 (±1.3 kJ/mol):

{"isomer": "O=C(O)[C@@H]1CO[C@@H]2CCN[C@@H](CCc3ccccc3)[C@H]21", "enthalpy_above_the_lowest_of_these_kj_per_mol": 14.5}
{"isomer": "O=C(O)[C@@H]1CO[C@@H]2CCN[C@H](CCc3ccccc3)[C@@H]21", "enthalpy_above_the_lowest_of_these_kj_per_mol": 8.0}
{"isomer": "O=C(O)[C@@H]1CO[C@H]2CCN[C@@H](CCc3ccccc3)[C@H]21", "enthalpy_above_the_lowest_of_these_kj_per_mol": 0.0}
{"isomer": "O=C(O)[C@@H]1CO[C@@H]2CCN[C@H](CCc3ccccc3)[C@H]21", "enthalpy_above_the_lowest_of_these_kj_per_mol": 4.4}

C3H6FNO (±0.7 kJ/mol):

{"isomer": "OC/C=N\\CF", "enthalpy_above_the_lowest_of_these_kj_per_mol": 27.5}
{"isomer": "OC/C=N/CF", "enthalpy_above_the_lowest_of_these_kj_per_mol": 0.0}

C7H10O2 (±1.7 kJ/mol):

{"isomer": "CC#CCOC(=O)CC", "enthalpy_above_the_lowest_of_these_kj_per_mol": 111.7}
{"isomer": "O=C=C(O)CC1CCC1", "enthalpy_above_the_lowest_of_these_kj_per_mol": 194.5}
{"isomer": "O=C/C=C/[C@@H](O)C1CC1", "enthalpy_above_the_lowest_of_these_kj_per_mol": 147.6}
{"isomer": "C=C/C=C/COC(C)=O", "enthalpy_above_the_lowest_of_these_kj_per_mol": 52.0}
{"isomer": "C=C(C)[C@@H]1COC(=O)C1", "enthalpy_above_the_lowest_of_these_kj_per_mol": 0.0}
{"isomer": "C=C(C)C(=O)/C=C/CO", "enthalpy_above_the_lowest_of_these_kj_per_mol": 103.4}

C15H13F3N2O3 (±1.4 kJ/mol):

{"isomer": "C=C[C@@H]1C[C@@H](F)C[C@@H]1C(=O)Oc1nc2ncc(C(F)F)cc2o1", "enthalpy_above_the_lowest_of_these_kj_per_mol": 0.5}
{"isomer": "C=C[C@@H]1C[C@H](F)C[C@@H]1C(=O)Oc1nc2ncc(C(F)F)cc2o1", "enthalpy_above_the_lowest_of_these_kj_per_mol": 7.1}
{"isomer": "C=C[C@@H]1C[C@@H](F)C[C@H]1C(=O)Oc1nc2ncc(C(F)F)cc2o1", "enthalpy_above_the_lowest_of_these_kj_per_mol": 1.2}
{"isomer": "C=C[C@@H]1C[C@H](F)C[C@H]1C(=O)Oc1nc2ncc(C(F)F)cc2o1", "enthalpy_above_the_lowest_of_these_kj_per_mol": 0.0}

C9H12O3 (±0.9 kJ/mol):

{"isomer": "CC(=O)O/C=C/[C@@H](C=O)C1CC1", "enthalpy_above_the_lowest_of_these_kj_per_mol": 2.3}
{"isomer": "CC(=O)O/C=C\\[C@@H](C=O)C1CC1", "enthalpy_above_the_lowest_of_these_kj_per_mol": 0.0}